Electron affinities of radicals (calculated, gas phase, 298.15 K, from a machine-learned potential, ±0.02 eV):

| radical | anion | electron affinity (eV) |
| --- | --- | --- |
| NCN=CCC[O] | NCN=CCC[O-] | 2.407 |
| O=C(O)[C]1CCN=N1 | O=C(O)[C-]1CCN=N1 | 2.412 |
| [O]C(=O)C1CCN=N1 | O=C([O-])C1CCN=N1 | 3.856 |